Computed effects of one substituent (isolated molecules, 298.15 K, machine-learned potential, ±0.02 eV)

Bond dissociation enthalpy:

| substituent | molecule | product | bond dissociation enthalpy (eV) |
| --- | --- | --- | --- |
| nitro | NCc1ccc([N+](=O)[O-])nc1 | NCc1c[c]c([N+](=O)[O-])nc1 + [H] | 4.982 |
| carbamoyl | NCc1ccc(C(N)=O)nc1 | NCc1c[c]c(C(N)=O)nc1 + [H] | 4.999 |
| hydroxy | NCc1ccc(O)nc1 | NCc1c[c]c(O)nc1 + [H] | 4.968 |
| methylthio | CSc1ccc(CN)cn1 | CSc1[c]cc(CN)cn1 + [H] | 4.910 |
| chloro | NCc1ccc(Cl)nc1 | NCc1c[c]c(Cl)nc1 + [H] | 4.951 |
| fluoro | NCc1ccc(F)nc1 | NCc1c[c]c(F)nc1 + [H] | 4.972 |
| tert-butyl | CC(C)(C)c1ccc(CN)cn1 | CC(C)(C)c1[c]cc(CN)cn1 + [H] | 4.831 |
| methylsulfonyl | CS(=O)(=O)c1ccc(CN)cn1 | CS(=O)(=O)c1[c]cc(CN)cn1 + [H] | 5.008 |
| methoxy | COc1ccc(CN)cn1 | COc1[c]cc(CN)cn1 + [H] | 4.957 |
| bromo | NCc1ccc(Br)nc1 | NCc1c[c]c(Br)nc1 + [H] | 4.945 |
| methoxycarbonyl | COC(=O)c1ccc(CN)cn1 | COC(=O)c1[c]cc(CN)cn1 + [H] | 4.965 |
| vinyl | C=Cc1ccc(CN)cn1 | C=Cc1[c]cc(CN)cn1 + [H] | 4.884 |

Deprotonation enthalpy:

| substituent | molecule | product | deprotonation enthalpy (eV) |
| --- | --- | --- | --- |
| formyl | O=CC1CCN(Cc2ccccc2)C(=O)C1 | O=CC1[CH-]C(=O)N(Cc2ccccc2)CC1 | 15.630 |
| nitro | O=C1CC([N+](=O)[O-])CCN1Cc1ccccc1 | O=C1[CH-]C([N+](=O)[O-])CCN1Cc1ccccc1 | 15.335 |
| acetyl | CC(=O)C1CCN(Cc2ccccc2)C(=O)C1 | CC(=O)C1[CH-]C(=O)N(Cc2ccccc2)CC1 | 15.766 |
| cyclopropyl | O=C1CC(C2CC2)CCN1Cc1ccccc1 | O=C1[CH-]C(C2CC2)CCN1Cc1ccccc1 | 16.062 |
| ethyl | CCC1CCN(Cc2ccccc2)C(=O)C1 | CCC1[CH-]C(=O)N(Cc2ccccc2)CC1 | 16.074 |
| mercapto | O=C1CC(S)CCN1Cc1ccccc1 | O=C1[CH-]C(S)CCN1Cc1ccccc1 | 15.726 |
| aminomethyl | NCC1CCN(Cc2ccccc2)C(=O)C1 | NCC1[CH-]C(=O)N(Cc2ccccc2)CC1 | 15.945 |
| vinyl | C=CC1CCN(Cc2ccccc2)C(=O)C1 | C=CC1[CH-]C(=O)N(Cc2ccccc2)CC1 | 15.982 |
| hydroxy | O=C1CC(O)CCN1Cc1ccccc1 | O=C1[CH-]C(O)CCN1Cc1ccccc1 | 15.659 |
| tert-butyl | CC(C)(C)C1CCN(Cc2ccccc2)C(=O)C1 | CC(C)(C)C1[CH-]C(=O)N(Cc2ccccc2)CC1 | 16.019 |
| carboxy | O=C(O)C1CCN(Cc2ccccc2)C(=O)C1 | O=C(O)C1[CH-]C(=O)N(Cc2ccccc2)CC1 | 15.820 |
| methoxycarbonyl | COC(=O)C1CCN(Cc2ccccc2)C(=O)C1 | COC(=O)C1[CH-]C(=O)N(Cc2ccccc2)CC1 | 15.857 |

| substituent | molecule | product | deprotonation enthalpy (eV) |
| --- | --- | --- | --- |
| aminomethyl | NCC1CCNC(=O)C1 | NCC1CC[N-]C(=O)C1 | 15.687 |
| cyclopropyl | O=C1CC(C2CC2)CCN1 | O=C1CC(C2CC2)CC[N-]1 | 15.845 |
| methoxy | COC1CCNC(=O)C1 | COC1CC[N-]C(=O)C1 | 15.735 |
| ethyl | CCC1CCNC(=O)C1 | CCC1CC[N-]C(=O)C1 | 15.852 |
| benzyl | O=C1CC(Cc2ccccc2)CCN1 | O=C1CC(Cc2ccccc2)CC[N-]1 | 15.793 |
| nitro | O=C1CC([N+](=O)[O-])CCN1 | O=C1CC([N+](=O)[O-])CC[N-]1 | 15.298 |
| carboxy | O=C1CC(C(=O)O)CCN1 | O=C1CC(C(=O)O)CC[N-]1 | 15.323 |
| H | O=C1CCCCN1 | O=C1CCCC[N-]1 | 15.899 |
| chloro | O=C1CC(Cl)CCN1 | O=C1CC(Cl)CC[N-]1 | 15.498 |
| phenyl | O=C1CC(c2ccccc2)CCN1 | O=C1CC(c2ccccc2)CC[N-]1 | 15.731 |
| ethynyl | C#CC1CCNC(=O)C1 | C#CC1CC[N-]C(=O)C1 | 15.668 |
| methyl | CC1CCNC(=O)C1 | CC1CC[N-]C(=O)C1 | 15.862 |